# Geometry (computed, gas phase, Å, at the energy minimum)

24
C6H13NO3S
C 0.3866 -1.9768 -0.0915
H 1.8488 -2.4929 1.3694
O -1.7731 3.5544 1.0032
H -2.8186 -0.2555 -0.5158
C 1.7989 -2.3512 0.2888
S -1.8370 2.3952 0.1661
O -3.0588 2.0610 -0.5073
H -0.5476 1.5864 -1.6320
C -1.1609 -0.2622 0.3628
C 2.8254 -1.3199 -0.1570
H -0.3349 -2.7440 0.1857
H -2.1960 0.8890 1.8653
H -0.4671 1.2684 1.7130
H 0.2866 -1.7974 -1.1628
H -0.7996 3.3543 -1.6589
N -1.9672 -0.8059 -0.4468
H 2.6250 -0.3523 0.2994
H 2.8019 -1.1941 -1.2399
C -0.5518 2.4964 -1.0383
O 0.0607 -0.7647 0.6096
H 3.8324 -1.6226 0.1234
H 0.3976 2.6546 -0.5344
H 2.0152 -3.3182 -0.1683
C -1.3667 0.9981 1.1665
SMILES: CCCOC(=N)CS(C)(=O)=O

35
C10H15F3N4O2S
O 2.9576 2.5662 1.1402
H -0.6351 -0.1936 -2.9881
H -2.0758 -1.2375 -2.0088
C -0.4298 -0.8977 0.9543
H -0.9581 -2.8300 0.8948
H 0.0090 1.4282 -2.9339
F 1.6243 2.7939 -1.8007
N 1.0683 3.4136 2.6002
H -1.8177 -3.6088 -1.4374
H -2.6061 -1.7378 -0.4073
C -0.8123 -0.6275 -0.3747
H -0.7449 -1.9321 3.5211
C -0.6986 0.7556 -2.4637
H 0.7645 -2.2923 -1.8269
O 2.2212 1.3495 3.1689
N -0.3375 -2.4892 2.7824
H -0.3477 -2.6678 -3.1522
H 1.2178 4.2639 2.0796
H 0.3897 -3.9721 -2.2020
H 1.2348 3.5071 3.5915
C 0.3653 0.0175 1.6377
F 0.8962 3.8181 -0.0546
C 0.6142 2.8435 -0.9260
N -0.8713 -2.0647 1.5514
N -1.1058 -2.9427 -1.1687
H 0.7139 -0.1874 2.6361
C 0.7446 1.2088 1.0399
C 0.3391 1.5145 -0.2667
F -0.4618 3.2832 -1.6007
S 1.9193 2.1400 2.0168
H -1.6977 1.1624 -2.6173
C -0.0262 -2.9690 -2.1479
H 0.6677 -2.3474 2.8057
C -1.7279 -1.6210 -1.0473
C -0.3931 0.5526 -0.9956
SMILES: CNCc1c(NN)cc(S(N)(=O)=O)c(C(F)(F)F)c1C

20
C6H11ClO2
H 0.2251 2.4740 -0.9129
H 2.4233 -1.5522 -0.1612
C 1.2411 0.2281 -0.0247
O -0.6438 0.3274 1.4232
C -0.4365 2.0865 -0.1411
H 0.7363 -3.0587 -0.7548
O 0.7513 -1.9423 0.9867
C 0.0483 -2.5051 -0.1113
H -2.2464 2.8409 -1.0532
H -0.6881 -3.1877 0.3019
H 2.3690 -0.8537 1.4590
H 1.7706 0.6830 -0.8484
Cl -1.8474 0.7786 -2.0851
C -1.8386 1.9021 -0.6924
C 1.7781 -1.0458 0.5624
H -0.4526 -1.7343 -0.7005
H -0.5001 2.8280 0.6603
H -2.4989 1.4751 0.0549
C 0.1283 0.8240 0.4193
H -0.3190 -0.5681 1.6179
SMILES: COC/C=C(\O)CCCl

24
C8H15N
H 0.4305 -0.7098 2.5150
H -2.5043 -1.7427 -2.4184
H -0.2703 -2.3028 2.8132
H -0.1082 -1.1215 -2.1833
H 0.1283 2.2279 -1.4691
H -2.7407 -1.5578 -0.6740
C -0.0726 -0.8945 -0.0827
C 1.0686 0.0940 0.0283
H -1.1287 0.1540 -1.5825
H -0.7273 3.0979 -0.1185
C 0.2859 -1.7073 2.0949
C 0.5962 1.4338 0.5476
H 1.2690 -2.1662 1.9695
N -0.4442 -1.6960 0.8343
C 0.1000 2.4728 -0.4171
H 2.3176 2.5360 -0.3042
C -0.8218 -0.8782 -1.3896
C 1.4195 2.6603 0.2833
H 1.5111 0.2414 -0.9598
H 1.4814 3.4108 1.0560
H -1.7129 -2.8402 -1.2768
H 0.0890 1.4002 1.5029
H 1.8510 -0.3018 0.6771
C -2.0173 -1.8102 -1.4463
SMILES: CC/C(CC1CC1)=N/C

28
C13H13ClO
C -0.6569 -1.6346 -2.3714
H -3.4682 -2.9909 -0.1102
H 3.2184 0.6829 2.9538
H -0.5004 0.2116 1.3409
Cl -3.4067 -4.5189 -2.4973
C -0.8672 -1.0398 -1.1254
C 0.9438 1.7818 0.8448
H 0.1281 -1.2565 -3.0131
C -2.6744 -2.6085 -0.7343
H -2.0998 -1.0865 0.6407
H 0.6262 0.4852 -1.4961
H 2.7676 0.0834 -0.0424
C 2.7472 0.7405 1.9832
C -1.8950 -1.5404 -0.3186
H -0.5095 3.2666 0.1723
C 0.0063 3.7099 2.1596
H 0.5913 3.4493 3.0283
C -0.0065 0.0740 -0.7141
C -1.4291 -2.7062 -2.8027
O 1.6712 1.5641 2.0449
H 1.6453 1.9671 0.0230
C 3.2256 0.0741 0.9323
C 0.0823 0.5973 0.5118
C 0.0851 2.9998 1.0376
H -0.6463 4.5681 2.2201
H 4.1120 -0.5229 1.0735
H -1.2575 -3.1637 -3.7655
C -2.4329 -3.1868 -1.9758
SMILES: C=CO[C@H](C=C)/C=C/c1ccc(Cl)cc1

28
C13H13ClO
C -3.2448 1.1264 0.5723
C -2.3300 1.1577 -0.4704
H -2.3178 -1.8064 2.0001
H -0.6983 -1.7444 0.1276
C -0.4057 0.2412 -1.7304
H 3.5892 2.2351 0.1702
C 1.7021 -0.3993 -0.4492
C -1.3760 0.1469 -0.6285
C 1.5129 2.2538 0.5573
C 0.9073 -0.0066 -1.6616
C 2.2325 -1.7943 -0.5714
H 1.3835 -2.5620 1.1966
C 2.6512 1.6994 0.1386
H 1.1136 -0.3076 0.4655
H 2.3747 -3.7525 0.1895
Cl -4.3579 0.0094 2.7638
O 2.8522 0.4515 -0.3556
C -1.3898 -0.9252 0.2671
C -2.3049 -0.9738 1.3125
H -3.9713 1.9152 0.6988
C 1.9827 -2.7541 0.3158
H 1.5068 0.1236 -2.5557
C -3.2194 0.0591 1.4614
H -2.3446 1.9866 -1.1657
H 1.5549 3.2592 0.9448
H 2.8447 -1.9922 -1.4433
H -0.8015 0.5914 -2.6769
H 0.5537 1.7618 0.5268
SMILES: C=CO[C@H](C=C)/C=C\c1ccc(Cl)cc1